**Isomers of C7H13NO2, computed (isolated molecules, 298.15 K, ±0.009 eV)**

isomer: ΔH relative to the lowest isomer listed (eV)
COCN(C)/C=C\[C@@H]1CO1: 0.168
COCN(C)/C=C/[C@@H]1CO1: 0.000